Reaction enthalpies from bond strengths (calculated, isolated molecules, 298.15 K, bond dissociation enthalpies in kJ/mol, from a machine-learned potential, ±2 kJ/mol):

CC(=O)c1cc(S)on1 + C -> CC(=O)c1cc(C)on1 + S; broken C-S in CC(=O)c1cc(S)on1 392, C-H in C 438; formed C-C in CC(=O)c1cc(C)on1 475, S-H in S 380; ΔH 830 - 855 = -25 kJ/mol

CC(C)(C)c1ccno1 + Cl -> CCl + CC(C)c1ccno1; broken C-C in CC(C)(C)c1ccno1 315, Cl-H in Cl 431; formed C-Cl in CCl 350, C-H in CC(C)c1ccno1 353; ΔH 746 - 703 = 43 kJ/mol